Conformers of NC(=O)Sc1cncnc1C[C@H]1N[C@@H](Br)OC[C@H]1N (calculated, isolated molecules, atoms numbered as in the SMILES, hydrogens last, ±0.1 kcal/mol)

conformer: shape, energy above the lowest (kcal/mol)
- 1: H20-N1-C2-O3 -169°; N1-C2-S4-C5 -178°; C2-S4-C5-C6 -88°; N9-C10-C11-C12 96°; C10-C11-C12-N13 179°; hydrogen bond N19-H···N9 2.29 Å, 0.00
- 2: H20-N1-C2-O3 -167°; N1-C2-S4-C5 -175°; C2-S4-C5-C6 111°; N9-C10-C11-C12 -60°; C10-C11-C12-N13 77°; hydrogen bond N13-H···N9 2.20 Å, 1.01
- 3: H20-N1-C2-O3 171°; N1-C2-S4-C5 -178°; C2-S4-C5-C6 107°; N9-C10-C11-C12 96°; C10-C11-C12-N13 -179°; C11 on C12 equatorial; Br15 on C14 equatorial; N19 on C18 axial, 1.01
- 4: H20-N1-C2-O3 7°; N1-C2-S4-C5 178°; C2-S4-C5-C6 -114°; N9-C10-C11-C12 -55°; C10-C11-C12-N13 178°; C11 on C12 equatorial; Br15 on C14 equatorial; N19 on C18 axial, 2.48